Bonds broken and formed, computed (gas phase, 298.15 K, bond dissociation enthalpies in kJ/mol, machine-learned potential, ±2 kJ/mol)

C=Cc1ccc2c(F)c[nH]c2c1 + CCl → C + C=Cc1ccc2c(F)c(Cl)[nH]c2c1
Broken: H-C in C=Cc1ccc2c(F)c[nH]c2c1 505.7, C-Cl in CCl 349.7
Formed: H-C in C 438.0, C-Cl in C=Cc1ccc2c(F)c(Cl)[nH]c2c1 425.6
ΔH = 855.4 - 863.6 = -8.2 kJ/mol

CC1CCC1Cc1ccccc1 + ClCl → Cl + CC1CCC1C(Cl)c1ccccc1
Broken: H-C in CC1CCC1Cc1ccccc1 367.0, Cl-Cl in ClCl 242.0
Formed: H-Cl in Cl 431.1, C-Cl in CC1CCC1C(Cl)c1ccccc1 307.6
ΔH = 609.0 - 738.7 = -129.7 kJ/mol